## Binding of pairs of molecules (computed, gas phase, best geometry found, against the relaxed molecules far apart, machine-learned potential, ±0.004 eV)

pair: interaction energy (eV)
C[C@@H](C#N)CF with O=c1cc[nH]c(=O)[nH]1 (uracil): -0.369